## Conformers (calculated, gas phase, atoms numbered as in the SMILES, hydrogens last, from a machine-learned potential, ±0.1 kcal/mol)

### C1CC[C@H]2SCNCC[C@@H]2C1

conformer	shape	ΔE (kcal/mol)
1	S5 on C4 equatorial; C9 on C10 equatorial	0.00
2	S5 on C4 equatorial; C9 on C10 equatorial	0.77
3	differs in other angles	2.92
4	differs in other angles	3.35
5	differs in other angles	5.31

### C1CC[C@H]2SCOC[C@@H]2C1

conformer	shape	ΔE (kcal/mol)
1	S5 on C4 equatorial; C8 on C9 equatorial; C3 on C4 equatorial; C10 on C9 equatorial	0.00
2	differs in other angles	5.28
3	differs in other angles	6.14

### C1CC[C@H]2SN[C@H]3CNCC[C@@]23SC1

conformer	shape	ΔE (kcal/mol)
1	N6 on C7 axial; S13 on C12 axial; C4 on C12 equatorial	0.00
2	N6 on C7 axial; S13 on C12 axial; C4 on C12 equatorial	1.60
3	differs in other angles	4.48
4	differs in other angles	7.76

### C1CC[C@@H]2Nc3n[nH]nc3[C@@H]2C1

conformer	shape	ΔE (kcal/mol)
1	N5 on C4 axial; C10 on C11 equatorial	0.00
2	N5 on C4 equatorial; C10 on C11 axial	0.43
3	differs in other angles	2.51
4	differs in other angles	2.88
5	differs in other angles	3.00

### C1CC[C@@H]2Oc3n[nH]nc3[C@@H]2C1

conformer	shape	ΔE (kcal/mol)
1	O5 on C4 axial; C10 on C11 equatorial	0.00
2	O5 on C4 equatorial; C10 on C11 axial	0.80
3	differs in other angles	2.48

### C1CCCC(C[C@H]2C[C@H]3CNCO[C@H]3CS2)CCC1

conformer	shape	ΔE (kcal/mol)
1	C4-C5-C6-C7 179°; C5-C6-C7-C8 -178°	0.00
2	C4-C5-C6-C7 67°; C5-C6-C7-C8 71°	0.91
3	C4-C5-C6-C7 175°; C5-C6-C7-C8 -178°	0.92
4	C4-C5-C6-C7 54°; C5-C6-C7-C8 58°	1.85
5	C4-C5-C6-C7 64°; C5-C6-C7-C8 152°	2.00